**Vibrations (computed, isolated molecules, harmonic)**

CC[C@@H]1CCOC[C@H]1CN, C8H17NO

Vibrational wavenumbers, cm⁻¹: 74, 80, 92, 166, 192, 220, 228, 257, 339, 353, 366, 400, 468, 490, 520, 604, 767, 810, 849, 872, 912, 921, 961, 982, 1019, 1035, 1039, 1065, 1088, 1108, 1142, 1149, 1172, 1195, 1205, 1229, 1273, 1292, 1310, 1326, 1334, 1347, 1349, 1372, 1385, 1399, 1403, 1416, 1425, 1431, 1482, 1494, 1502, 1508, 1512, 1518, 1520, 1658, 2955, 2969, 2973, 2997, 3012, 3022, 3026, 3036, 3055, 3080, 3086, 3102, 3108, 3123, 3146, 3500, 3587
Zero-point energy: 654 kJ/mol
Entropy at 298.15 K (vibrations below 60 cm^-1 counted as 60): 426.4 J/(mol K)
Rotational constants (GHz): 1.463, 1.112, 0.669

CC[C@@H]1CCOCN1, C6H13NO

Vibrational wavenumbers, cm⁻¹: 95, 134, 196, 240, 266, 357, 382, 468, 489, 498, 635, 761, 814, 850, 889, 924, 956, 997, 1019, 1057, 1070, 1112, 1123, 1151, 1200, 1220, 1231, 1276, 1292, 1329, 1348, 1364, 1382, 1396, 1409, 1417, 1421, 1475, 1482, 1502, 1504, 1506, 1515, 1517, 2977, 2996, 3006, 3018, 3028, 3043, 3065, 3081, 3109, 3113, 3134, 3135, 3496
Zero-point energy: 505 kJ/mol
Entropy at 298.15 K (vibrations below 60 cm^-1 counted as 60): 364.3 J/(mol K)
Rotational constants (GHz): 4.245, 1.363, 1.112

CC[C@@H]1CCS[C@@H](N(C)C)[C@@H]1N(C)c1ccccc1[C@H](C)CO, C19H32N2OS

Vibrational wavenumbers, cm⁻¹: 30, 33, 57, 71, 86, 100, 100, 104, 127, 135, 136, 160, 188, 190, 205, 209, 222, 228, 236, 245, 249, 254, 269, 280, 305, 310, 319, 330, 352, 374, 401, 434, 472, 492, 495, 511, 534, 550, 565, 583, 593, 641, 662, 701, 729, 762, 765, 770, 782, 806, 834, 851, 871, 897, 908, 952, 956, 961, 963, 989, 995, 1027, 1042, 1048, 1062, 1066, 1072, 1081, 1088, 1102, 1110, 1124, 1128, 1138, 1144, 1149, 1156, 1166, 1176, 1180, 1195, 1209, 1215, 1233, 1239, 1250, 1264, 1292, 1298, 1302, 1304, 1316, 1324, 1328, 1336, 1344, 1347, 1388, 1390, 1396, 1402, 1406, 1412, 1418, 1429, 1449, 1463, 1476, 1483, 1486, 1488, 1492, 1493, 1497, 1502, 1502, 1505, 1507, 1509, 1512, 1514, 1523, 1525, 1526, 1545, 1618, 1646, 2979, 2984, 2994, 3001, 3016, 3033, 3033, 3042, 3047, 3056, 3058, 3059, 3064, 3082, 3085, 3091, 3097, 3098, 3109, 3109, 3110, 3113, 3114, 3116, 3126, 3136, 3142, 3169, 3181, 3196, 3206, 3569
Zero-point energy: 1285 kJ/mol
Entropy at 298.15 K (vibrations below 60 cm^-1 counted as 60): 686.6 J/(mol K)
Rotational constants (GHz): 0.333, 0.198, 0.156

CC[C@@H]1CCS[C@@H](N(C)C)[C@H]1N(C)c1ccccc1[C@@H](C)CO, C19H32N2OS

Vibrational wavenumbers, cm⁻¹: 27, 34, 49, 56, 68, 91, 95, 120, 124, 134, 147, 155, 180, 185, 207, 221, 227, 232, 242, 255, 266, 277, 280, 290, 294, 314, 317, 346, 362, 370, 377, 412, 426, 456, 473, 499, 506, 538, 549, 579, 617, 656, 687, 704, 737, 756, 772, 776, 783, 789, 831, 864, 882, 888, 900, 942, 947, 968, 976, 988, 994, 997, 1004, 1041, 1049, 1066, 1076, 1077, 1089, 1092, 1110, 1113, 1131, 1134, 1142, 1145, 1150, 1157, 1177, 1185, 1195, 1200, 1209, 1231, 1243, 1250, 1256, 1287, 1297, 1305, 1309, 1315, 1329, 1332, 1339, 1341, 1371, 1378, 1391, 1395, 1398, 1406, 1413, 1418, 1422, 1426, 1437, 1451, 1470, 1476, 1483, 1485, 1490, 1494, 1496, 1502, 1504, 1507, 1509, 1512, 1513, 1515, 1525, 1528, 1545, 1615, 1641, 2971, 2976, 2996, 3008, 3017, 3019, 3033, 3034, 3038, 3046, 3054, 3058, 3066, 3072, 3079, 3084, 3085, 3087, 3098, 3107, 3107, 3109, 3118, 3126, 3128, 3129, 3145, 3178, 3185, 3198, 3207, 3816
Zero-point energy: 1284 kJ/mol
Entropy at 298.15 K (vibrations below 60 cm^-1 counted as 60): 690.0 J/(mol K)
Rotational constants (GHz): 0.331, 0.187, 0.148

CC[C@@H]1CCS[C@@H](N(C)C)[C@H]1N(C)c1ccccc1[C@H](C)CO, C19H32N2OS

Vibrational wavenumbers, cm⁻¹: 31, 41, 47, 66, 77, 88, 104, 106, 111, 114, 143, 146, 158, 181, 196, 204, 222, 235, 243, 243, 253, 255, 261, 273, 280, 308, 316, 322, 339, 390, 400, 429, 439, 461, 466, 488, 525, 530, 564, 574, 594, 617, 688, 717, 727, 763, 768, 774, 785, 796, 819, 855, 882, 908, 911, 927, 960, 962, 977, 984, 989, 993, 1038, 1041, 1057, 1062, 1071, 1083, 1088, 1093, 1103, 1114, 1116, 1123, 1139, 1150, 1154, 1174, 1177, 1184, 1189, 1207, 1212, 1224, 1244, 1254, 1268, 1281, 1288, 1292, 1311, 1312, 1316, 1323, 1328, 1350, 1363, 1378, 1383, 1391, 1404, 1408, 1418, 1430, 1436, 1441, 1443, 1450, 1473, 1482, 1488, 1492, 1492, 1499, 1502, 1503, 1504, 1504, 1508, 1513, 1514, 1520, 1526, 1530, 1538, 1622, 1645, 2966, 2985, 3006, 3014, 3015, 3032, 3033, 3041, 3048, 3050, 3056, 3072, 3074, 3076, 3086, 3086, 3089, 3091, 3095, 3104, 3106, 3112, 3112, 3117, 3120, 3122, 3144, 3163, 3180, 3197, 3205, 3871
Zero-point energy: 1284 kJ/mol
Entropy at 298.15 K (vibrations below 60 cm^-1 counted as 60): 695.7 J/(mol K)
Rotational constants (GHz): 0.302, 0.222, 0.182

CC[C@@H]1CCS[C@@H]2C[C@@H](S(=O)(=O)N[C@@H]3C[C@@H](B(O)O)N3)NC[C@H]12, C13H26BN3O4S2

Vibrational wavenumbers, cm⁻¹: 20, 27, 40, 55, 59, 83, 91, 103, 122, 134, 153, 166, 184, 186, 200, 213, 239, 266, 280, 289, 299, 318, 337, 355, 378, 379, 404, 425, 430, 468, 482, 504, 533, 548, 562, 571, 579, 594, 632, 658, 697, 704, 718, 762, 774, 807, 818, 831, 848, 879, 886, 914, 924, 926, 938, 939, 971, 986, 992, 998, 1010, 1021, 1033, 1042, 1047, 1068, 1076, 1086, 1101, 1105, 1111, 1113, 1123, 1154, 1161, 1171, 1191, 1196, 1214, 1235, 1238, 1243, 1244, 1273, 1280, 1282, 1290, 1304, 1310, 1317, 1334, 1338, 1346, 1352, 1361, 1366, 1378, 1383, 1395, 1399, 1405, 1417, 1418, 1420, 1466, 1470, 1473, 1484, 1488, 1491, 1496, 1502, 1505, 1509, 1516, 2977, 2994, 3021, 3024, 3029, 3030, 3036, 3036, 3042, 3055, 3060, 3063, 3074, 3087, 3105, 3107, 3108, 3108, 3117, 3130, 3150, 3474, 3486, 3596, 3698, 3855
Zero-point energy: 1094 kJ/mol
Entropy at 298.15 K (vibrations below 60 cm^-1 counted as 60): 668.8 J/(mol K)
Rotational constants (GHz): 0.297, 0.124, 0.104